**Electron affinities of radicals (calculated, isolated molecules, 298.15 K, machine-learned potential, ±1.8 kJ/mol)**

radical: anion, electron affinity (kJ/mol)
[O]C=CC(=O)CO: O=C(C=C[O-])CO, 315
O=C([CH]O)C=CO: O=C(C=CO)[CH-]O, 179